One bond to hydrogen stretched or pressed: computed positions (Å) and forces (meV/Å, ±9); atoms in the order of the SMILES, hydrogens last

| molecule | bond | relaxed length (Å) | length (Å) | force on H, away from its neighbour (meV/Å) | energy above the relaxed shape (meV) |
| --- | --- | --- | --- | --- | --- |
| C=C([SiH3])CO/C=C/Br | C6–H16 | 1.080 | 0.950 | 6766 | 387 |

# C=C([SiH3])CO/C=C/Br

17
positions, forces
C 1.319 -0.382 1.572 -13 -6 -16
C 0.683 -0.659 0.427 2 -8 22
Si -0.629 -1.987 0.344 -6 23 -5
C 1.057 0.064 -0.840 -18 -23 -50
O -0.065 0.287 -1.692 132 -69 49
C -0.944 1.242 -1.307 4806 -537 4438
C -0.883 1.990 -0.204 114 -62 23
Br -2.213 3.283 0.117 -10 4 -4
H 2.073 0.396 1.629 5 0 5
H 1.112 -0.927 2.483 2 5 -3
H -1.950 -1.410 0.034 6 -3 -1
H -0.283 -2.972 -0.698 3 -7 -8
H -0.677 -2.647 1.662 3 -10 11
H 1.560 1.012 -0.631 3 10 6
H 1.721 -0.559 -1.438 -1 10 14
H -1.649 1.336 -1.937 -5016 654 -4494
H -0.135 1.921 0.564 -9 19 12